Enthalpies of isomers (calculated, isolated molecules, 298.15 K):

**C13H10N4O (±0.03 eV)**

| isomer | ΔH relative to the lowest isomer listed (eV) |
| --- | --- |
| O=C(Cc1cccnc1)c1cnnc2cc[nH]c12 | 0.000 |
| c1cc2c(OCc3ccnnc3)cncc2cn1 | 0.715 |

**CH2N4O2 (±0.014 eV)**

| isomer | ΔH relative to the lowest isomer listed (eV) |
| --- | --- |
| ONc1nnon1 | 0.000 |
| [N-]=[N+]=NC[N+](=O)[O-] | 0.234 |

**C11H9F3N2O (±0.012 eV)**

| isomer | ΔH relative to the lowest isomer listed (eV) |
| --- | --- |
| C/N=C(\COC(F)(F)F)c1ccc(C#N)cc1 | 0.016 |
| C/N=C(/COC(F)(F)F)c1ccc(C#N)cc1 | 0.000 |